Isomers (calculated, isolated molecules, 298.15 K):

C9H12FNOS (±0.2 kcal/mol)

| isomer | enthalpy above the lowest of these (kcal/mol) |
| --- | --- |
| C[S@@](=O)[C@H](N)Cc1ccc(F)cc1 | 0.0 |
| C[S@@](=O)[C@@H](N)Cc1ccc(F)cc1 | 0.3 |

C7H12O (±0.18 kcal/mol)

| isomer | enthalpy above the lowest of these (kcal/mol) |
| --- | --- |
| C/C=C/C(=O)CCC | 0.0 |
| C/C=C\C(=O)CCC | 2.1 |

C12H17N (±0.2 kcal/mol)

| isomer | enthalpy above the lowest of these (kcal/mol) |
| --- | --- |
| CC(C)/C=C/c1cccc(CN)c1 | 0.0 |
| CC(C)/C=C\c1cccc(CN)c1 | 1.9 |

C14H13NO (±0.7 kcal/mol)

| isomer | enthalpy above the lowest of these (kcal/mol) |
| --- | --- |
| NC(=O)C(c1ccccc1)c1ccccc1 | 0.0 |
| N=C(Cc1ccccc1)Oc1ccccc1 | 21.3 |
| Nc1ccc(-c2ccc([C@@H]3CO3)cc2)cc1 | 35.4 |
| COc1ccc(/C=C/c2ccncc2)cc1 | 35.7 |
| c1ccc(O[C@@H]2N[C@H]2c2ccccc2)cc1 | 45.3 |

C14H15NO3 (±0.8 kcal/mol)

| isomer | enthalpy above the lowest of these (kcal/mol) |
| --- | --- |
| COc1ccc(CC(O)(O)c2ccncc2)cc1 | 0.0 |
| CO[C@@](O)(Cc1ccncc1)Oc1ccccc1 | 2.8 |

C12H14O2 (±0.6 kcal/mol)

| isomer | enthalpy above the lowest of these (kcal/mol) |
| --- | --- |
| CC(C)/C=C/c1cccc(C(=O)O)c1 | 0.0 |
| CCc1cccc(/C=C/CC(=O)O)c1 | 2.8 |
| CC/C=C/c1cccc(CC(=O)O)c1 | 3.4 |
| CCc1cccc(/C=C/C(=O)OC)c1 | 10.9 |
| C=Cc1cccc(CCOC(C)=O)c1 | 11.2 |
| O=C(O)c1cccc(CCC2CC2)c1 | 11.3 |
| CC/C=C/c1cccc(C(=O)OC)c1 | 11.6 |
| CC/C=C/c1cccc(OC(C)=O)c1 | 12.2 |
| CC(=O)c1cccc(/C=C/CCO)c1 | 20.7 |
| CC(=O)C/C=C\c1cccc(CO)c1 | 23.3 |
| COCc1cccc(/C=C/C(C)=O)c1 | 31.2 |
| COC/C=C/c1cccc(C(C)=O)c1 | 31.8 |